Computed positions (Å), relaxed positions (Å), forces (kcal/mol/Å, ±0.2) and work on the way back, half of force times distance (kcal/mol), a distorted molecule. Atoms in the order of the SMILES, hydrogens last

C=C(C)[C@H](Br)C[S@@](C)=O:

atom	x (Å)	y (Å)	z (Å)	x0 (Å)	y0 (Å)	z0 (Å)	Fx (kcal/mol/Å)	Fy (kcal/mol/Å)	Fz (kcal/mol/Å)	work (kcal/mol)
C1	1.458	1.420	-1.625	1.479	1.392	-1.666	52.6	-19.8	3.1	0.8
C2	0.359	0.776	-1.303	0.325	0.770	-1.416	-55.6	7.6	-43.6	3.4
C3	-0.994	1.418	-1.483	-1.003	1.462	-1.485	17.9	-18.7	37.5	-0.5
C4	0.335	-0.655	-1.049	0.352	-0.671	-1.013	12.8	-33.3	54.2	1.4
Br5	-0.528	-1.757	-2.442	-0.488	-1.777	-2.412	3.0	9.4	5.6	0.1
C6	-0.426	-0.966	0.361	-0.360	-0.982	0.289	122.9	-25.1	-61.9	6.5
S7	0.467	-0.048	1.620	0.467	-0.076	1.629	-5.9	-16.6	2.3	0.2
C8	-0.434	-0.909	2.892	-0.426	-0.891	2.955	20.8	30.1	50.9	2.0
O9	1.845	-0.592	1.676	1.859	-0.585	1.667	-1.1	3.7	-5.0	0.0
H10	1.502	2.446	-1.953	1.501	2.437	-1.940	-1.6	2.2	3.3	0.0
H11	2.402	0.824	-1.557	2.424	0.872	-1.588	-15.5	21.3	-3.3	0.4
H12	-1.434	1.631	-0.532	-1.441	1.572	-0.490	-13.0	-3.7	17.7	0.5
H13	-0.857	2.335	-1.893	-0.892	2.457	-1.910	11.6	65.5	-29.9	4.0
H14	-1.696	0.939	-2.107	-1.707	0.897	-2.096	-12.9	-26.6	-12.3	0.6
H15	1.383	-1.020	-1.005	1.375	-1.031	-0.964	-18.6	-1.9	2.7	0.1
H16	-0.276	-2.037	0.501	-0.288	-2.044	0.520	-7.7	2.2	9.3	0.1
H17	-1.371	-0.671	0.239	-1.407	-0.678	0.264	-87.4	24.0	-0.8	1.5
H18	-1.487	-0.648	2.845	-1.489	-0.667	2.870	-3.4	-7.1	-2.3	0.0
H19	-0.017	-0.448	3.837	-0.037	-0.495	3.889	-13.4	-13.2	-18.4	0.0
H20	-0.179	-1.966	2.928	-0.243	-1.962	2.896	-5.6	0.0	-9.0	0.3

Sum of the work: 21.4 kcal/mol. Energy above the relaxed shape: 21.5 kcal/mol